A distorted molecule: calculated positions (Å), displacements from the relaxed shape (Å), forces (eV/Å, ±0.009) and work on the way back, half of force times distance (eV); atoms in the order of the SMILES, hydrogens last

C[Si](C)(C)C[C@H](O)[C@@H](O)c1ccco1

{"atoms": ["C", "Si", "C", "C", "C", "C", "O", "C", "O", "C", "C", "C", "C", "O", "H", "H", "H", "H", "H", "H", "H", "H", "H", "H", "H", "H", "H", "H", "H", "H", "H", "H"],
 "positions": [[2.456, 1.114, -1.222], [0.724, 0.9, -1.888], [-0.024, 2.578, -2.247], [0.75, -0.108, -3.456], [-0.347, 0.082, -0.568], [0.322, -1.058, 0.172], [0.829, -1.977, -0.782], [-0.631, -1.806, 1.105], [-0.123, -3.043, 1.406], [-1.171, -0.944, 2.185], [-2.407, -0.484, 2.501], [-2.248, 0.335, 3.667], [-0.929, 0.302, 3.972], [-0.25, -0.47, 3.077], [3.091, 1.627, -1.947], [2.908, 0.145, -1.008], [2.46, 1.702, -0.303], [0.537, 3.099, -3.024], [-0.028, 3.209, -1.357], [-1.055, 2.481, -2.593], [1.185, -1.089, -3.272], [-0.259, -0.253, -3.844], [1.334, 0.394, -4.23], [-0.642, 0.848, 0.156], [-1.27, -0.281, -1.033], [1.146, -0.665, 0.783], [1.05, -2.777, -0.295], [-1.463, -2.184, 0.511], [0.561, -2.67, 2.383], [-3.315, -0.703, 1.97], [-3.012, 0.868, 4.203], [-0.34, 0.745, 4.753]],
 "displacements": [[0.0, 0.0, 0.0], [0.0, 0.0, 0.0], [0.0, 0.0, 0.0], [0.0, 0.0, 0.0], [0.0, 0.0, 0.0], [0.0, 0.0, 0.0], [0.0, 0.0, 0.0], [0.0, 0.0, 0.0], [-0.158, -0.086, -0.225], [0.0, 0.0, 0.0], [0.0, 0.0, 0.0], [0.0, 0.0, 0.0], [0.0, 0.0, 0.0], [0.0, 0.0, 0.0], [0.0, 0.0, 0.0], [0.0, 0.0, 0.0], [0.0, 0.0, 0.0], [0.0, 0.0, 0.0], [0.0, 0.0, 0.0], [0.0, 0.0, 0.0], [0.0, 0.0, 0.0], [0.0, 0.0, 0.0], [0.0, 0.0, 0.0], [0.0, 0.0, 0.0], [0.0, 0.0, 0.0], [0.0, 0.0, 0.0], [0.0, 0.0, 0.0], [0.0, 0.0, 0.0], [0.0, 0.0, 0.0], [0.0, 0.0, 0.0], [0.0, 0.0, 0.0], [0.0, 0.0, 0.0]],
 "forces": [[0.014, -0.004, -0.016], [-0.013, 0.006, 0.016], [-0.003, -0.013, -0.01], [0.003, -0.004, -0.017], [0.003, 0.074, 0.01], [0.076, 0.058, -0.013], [0.044, 0.133, -0.026], [-1.938, 0.71, -2.315], [4.67, 0.749, 6.629], [0.167, -0.349, 0.232], [0.045, -0.01, 0.015], [0.025, -0.011, -0.029], [-0.019, -0.016, 0.001], [0.041, 0.017, 0.056], [-0.005, -0.001, 0.009], [-0.001, -0.002, -0.003], [0.003, 0.007, 0.011], [0.006, 0.007, -0.003], [-0.002, 0.002, 0.001], [0.002, 0.003, 0.006], [-0.008, 0.003, 0.006], [0.006, 0.001, 0.005], [0.0, 0.0, 0.002], [0.003, -0.01, -0.02], [0.018, -0.01, 0.018], [0.072, 0.021, 0.007], [-0.069, -0.014, -0.018], [-0.622, 1.056, -0.452], [-2.522, -2.401, -4.077], [-0.017, -0.009, -0.013], [0.011, -0.002, -0.011], [0.009, 0.009, 0.001]],
 "work": [[0.0], [0.0], [0.0], [0.0], [0.0], [0.0], [0.0], [0.0], [1.147], [0.0], [0.0], [0.0], [0.0], [0.0], [0.0], [0.0], [0.0], [0.0], [0.0], [0.0], [0.0], [0.0], [0.0], [0.0], [0.0], [0.0], [0.0], [0.0], [0.0], [0.0], [0.0], [0.0]]}

Sum of the work: 1.147 eV. Energy above the relaxed shape: 1.491 eV